Calculated isomers (gas phase, 298.15 K)

**C14H17N3S (±0.8 kcal/mol)**

isomer: ΔH relative to the lowest isomer listed (kcal/mol)
CC[C@@H](C)c1ccc(CSc2ccnnc2)cn1: 10.8
c1ccc2c(c1)CCC[C@@H]2CCSc1cn[nH]n1: 0.0
CCn1cc(C#CC(C)(C)c2ccc(C)s2)nn1: 43.3

**C7H11F3N2O (±0.2 kcal/mol)**

FC(F)(F)[C@@H]1CN[C@@H]2CNO[C@H]2C1: 5.6
FC(F)(F)[C@@H]1CN[C@H]2CNO[C@H]2C1: 0.0
FC(F)(F)[C@@H]1CN[C@H]2CNO[C@@H]2C1: 3.6
FC(F)(F)[C@@H]1CN[C@@H]2CNO[C@@H]2C1: 0.8

**C6H6N2O3 (±0.5 kcal/mol)**

C=C[C@@H](C#N)O/C=C/[N+](=O)[O-]: 0.0
C=CO[C@@H](C#N)/C=C/[N+](=O)[O-]: 0.6

**C11H15NO3 (±0.7 kcal/mol)**

O=[N+]([O-])c1ccc(CCCCCO)cc1: 72.6
COC(CC(C)=O)(OC)c1ccncc1: 31.5
CC(C)COC(=O)OCc1ccncc1: 6.1
O=C(NCCc1ccccc1)OCCO: 0.0